## Bond lengths and angles, computed (gas phase, atoms numbered as in the SMILES, hydrogens last)

### CC(C)C(=O)/C=C\[C@H](O)C#N

bond: length (Å)
C1-C2: 1.533
C2-C3: 1.519
C2-C4: 1.511
C4=O5: 1.220
C4-C6: 1.485
C6=C7: 1.339
C7-C8: 1.519
C8-O9: 1.400
C8-C10: 1.484
C10#N11: 1.156
C1-H12: 1.089
C1-H13: 1.089
C1-H14: 1.090
C2-H15: 1.094
C3-H16: 1.088
C3-H17: 1.089
C3-H18: 1.088
C6-H19: 1.083
C7-H20: 1.082
C8-H21: 1.088
O9-H22: 0.971

angle: value (degrees)
C1-C2-C3: 111.5
C1-C2-C4: 108.3
C3-C2-C4: 111.3
C2-C4-O5: 121.5
C2-C4-C6: 116.4
O5-C4-C6: 122.0
C4-C6-C7: 125.2
C6-C7-C8: 126.3
C7-C8-O9: 113.9
C7-C8-C10: 109.5
O9-C8-C10: 112.4
C8-C10-N11: 178.5

### CC(C)C(=O)/C=C/[C@H](O)Cc1ccccc1

bond: length (Å)
C1-C2: 1.532
C2-C3: 1.518
C2-C4: 1.516
C4=O5: 1.216
C4-C6: 1.488
C6=C7: 1.333
C7-C8: 1.497
C8-O9: 1.412
C8-C10: 1.542
C10-C11: 1.504
C11:C12: 1.397
C12:C13: 1.389
C13:C14: 1.392
C14:C15: 1.389
C15:C16: 1.393
C16:C11: 1.396
C1-H17: 1.089
C1-H18: 1.090
C1-H19: 1.089
C2-H20: 1.095
C3-H21: 1.088
C3-H22: 1.089
C3-H23: 1.089
C6-H24: 1.082
C7-H25: 1.086
C8-H26: 1.092
O9-H27: 0.963
C10-H28: 1.091
C10-H29: 1.090
C12-H30: 1.082
C13-H31: 1.081
C14-H32: 1.081
C15-H33: 1.081
C16-H34: 1.083

angle: value (degrees)
C1-C2-C3: 111.5
C1-C2-C4: 108.5
C3-C2-C4: 111.7
C2-C4-O5: 122.1
C2-C4-C6: 116.0
O5-C4-C6: 121.9
C4-C6-C7: 120.8
C6-C7-C8: 125.2
C7-C8-O9: 113.2
C7-C8-C10: 110.7
O9-C8-C10: 111.3
C8-C10-C11: 111.8
C10-C11-C12: 121.0
C10-C11-C16: 120.4

### CC(C)C(=O)/C=C\[C@H](O)Cc1ccccc1

bond: length (Å)
C1-C2: 1.518
C2-C3: 1.533
C2-C4: 1.515
C4=O5: 1.220
C4-C6: 1.483
C6=C7: 1.343
C7-C8: 1.505
C8-O9: 1.400
C8-C10: 1.549
C10-C11: 1.501
C11:C12: 1.396
C12:C13: 1.391
C13:C14: 1.391
C14:C15: 1.391
C15:C16: 1.390
C16:C11: 1.395
C1-H17: 1.090
C1-H18: 1.088
C1-H19: 1.089
C2-H20: 1.094
C3-H21: 1.090
C3-H22: 1.089
C3-H23: 1.090
C6-H24: 1.084
C7-H25: 1.086
C8-H26: 1.092
O9-H27: 0.973
C10-H28: 1.092
C10-H29: 1.090
C12-H30: 1.083
C13-H31: 1.082
C14-H32: 1.081
C15-H33: 1.081
C16-H34: 1.082

angle: value (degrees)
C1-C2-C3: 111.4
C1-C2-C4: 111.5
C3-C2-C4: 108.1
C2-C4-O5: 120.5
C2-C4-C6: 115.1
O5-C4-C6: 124.3
C4-C6-C7: 129.2
C6-C7-C8: 131.7
C7-C8-O9: 115.9
C7-C8-C10: 109.9
O9-C8-C10: 112.2
C8-C10-C11: 113.2
C10-C11-C12: 121.1
C10-C11-C16: 120.3

### CC(C)C(=O)/C=C\[C@H](O)P(C)C

bond: length (Å)
C1-C2: 1.518
C2-C3: 1.533
C2-C4: 1.516
C4=O5: 1.223
C4-C6: 1.478
C6=C7: 1.347
C7-C8: 1.492
C8-O9: 1.399
C8-P10: 1.890
P10-C11: 1.834
P10-C12: 1.834
C1-H13: 1.089
C1-H14: 1.088
C1-H15: 1.088
C2-H16: 1.094
C3-H17: 1.089
C3-H18: 1.090
C3-H19: 1.089
C6-H20: 1.083
C7-H21: 1.085
C8-H22: 1.095
O9-H23: 0.973
C11-H24: 1.090
C11-H25: 1.090
C11-H26: 1.089
C12-H27: 1.089
C12-H28: 1.089
C12-H29: 1.090

angle: value (degrees)
C1-C2-C3: 111.5
C1-C2-C4: 111.7
C3-C2-C4: 108.4
C2-C4-O5: 120.5
C2-C4-C6: 115.4
O5-C4-C6: 124.0
C4-C6-C7: 129.2
C6-C7-C8: 132.2
C7-C8-O9: 117.3
C7-C8-P10: 106.8
O9-C8-P10: 115.6
C8-P10-C11: 99.2
C8-P10-C12: 97.3
C11-P10-C12: 99.5

### CC(C)C(=O)/C=C\[C@H](O)S(C)(=O)=O

bond: length (Å)
C1-C2: 1.518
C2-C3: 1.534
C2-C4: 1.510
C4=O5: 1.220
C4-C6: 1.489
C6=C7: 1.340
C7-C8: 1.503
C8-O9: 1.384
C8-S10: 1.830
S10-C11: 1.764
S10=O12: 1.436
S10=O13: 1.437
C1-H14: 1.089
C1-H15: 1.089
C1-H16: 1.088
C2-H17: 1.095
C3-H18: 1.089
C3-H19: 1.089
C3-H20: 1.089
C6-H21: 1.084
C7-H22: 1.082
C8-H23: 1.090
O9-H24: 0.979
C11-H25: 1.085
C11-H26: 1.087
C11-H27: 1.086

angle: value (degrees)
C1-C2-C3: 111.7
C1-C2-C4: 111.6
C3-C2-C4: 108.5
C2-C4-O5: 121.5
C2-C4-C6: 115.4
O5-C4-C6: 123.1
C4-C6-C7: 128.3
C6-C7-C8: 128.2
C7-C8-O9: 118.0
C7-C8-S10: 105.9
O9-C8-S10: 110.7
C8-S10-C11: 102.4
C8-S10-O12: 107.5
C8-S10-O13: 108.4

### CC(C)C(=O)/C=C\[C@H](O)c1ccc(N)cc1

bond: length (Å)
C1-C2: 1.532
C2-C3: 1.518
C2-C4: 1.515
C4=O5: 1.222
C4-C6: 1.480
C6=C7: 1.341
C7-C8: 1.517
C8-O9: 1.415
C8-C10: 1.506
C10:C11: 1.393
C11:C12: 1.388
C12:C13: 1.396
C13-N14: 1.400
C13:C15: 1.395
C15:C16: 1.390
C16:C10: 1.391
C1-H17: 1.090
C1-H18: 1.089
C1-H19: 1.089
C2-H20: 1.095
C3-H21: 1.089
C3-H22: 1.089
C3-H23: 1.088
C6-H24: 1.083
C7-H25: 1.084
C8-H26: 1.096
O9-H27: 0.966
C11-H28: 1.084
C12-H29: 1.083
N14-H30: 1.007
N14-H31: 1.006
C15-H32: 1.083
C16-H33: 1.080

angle: value (degrees)
C1-C2-C3: 111.6
C1-C2-C4: 109.0
C3-C2-C4: 111.8
C2-C4-O5: 121.6
C2-C4-C6: 116.3
O5-C4-C6: 122.1
C4-C6-C7: 124.4
C6-C7-C8: 125.4
C7-C8-O9: 110.4
C7-C8-C10: 110.8
O9-C8-C10: 109.4
C8-C10-C11: 119.7
C8-C10-C16: 121.8
C11-C10-C16: 118.5